# Conformers, computed (isolated molecules, atoms numbered as in the SMILES, hydrogens last, machine-learned potential, ±0.4 kJ/mol)

## N[C@@H]1CCCN[C@@H]1C(F)F

conformer  shape                                                                     energy above the lowest (kJ/mol)
1          H11-N1-C2-C3 -56°; N6-C7-C8-F9 179°; N1 on C2 axial; C8 on C7 equatorial  0.0
2          H11-N1-C2-C3 -158°; N6-C7-C8-F9 74°; N1 on C2 axial; C8 on C7 equatorial  5.0
3          H11-N1-C2-C3 81°; N6-C7-C8-F9 -61°; N1 on C2 axial; C8 on C7 equatorial   10.5
4          H11-N1-C2-C3 -171°; N6-C7-C8-F9 71°; N1 on C2 axial; C8 on C7 equatorial  13.7
5          H11-N1-C2-C3 180°; N6-C7-C8-F9 157°; N1 on C2 equatorial; C8 on C7 axial  15.6

## N[C@@H]1CCCN[C@H]1C(F)F

conformer  shape                                                                         energy above the lowest (kJ/mol)
1          H11-N1-C2-C3 179°; N6-C7-C8-F9 70°; N1 on C2 equatorial; C8 on C7 equatorial  0.0
2          H11-N1-C2-C3 -52°; N6-C7-C8-F9 -168°; N1 on C2 axial; C8 on C7 axial          5.6
3          H11-N1-C2-C3 51°; N6-C7-C8-F9 71°; N1 on C2 axial; C8 on C7 axial             11.1
4          H11-N1-C2-C3 65°; N6-C7-C8-F9 77°; N1 on C2 equatorial; C8 on C7 equatorial   11.2
5          H11-N1-C2-C3 49°; N6-C7-C8-F9 59°                                             16.2

## NC1CCCNCCC1

conformer  shape                                              energy above the lowest (kJ/mol)
1          H10-N1-C2-C3 176°                                  0.0
2          H10-N1-C2-C3 55°                                   0.3
3          H10-N1-C2-C3 -55°; hydrogen bond N1-H···N6 2.15 Å  0.8
4          H10-N1-C2-C3 -176°                                 3.2
5          H10-N1-C2-C3 178°                                  7.5

## N[C@@H]1CCCOC1

conformer  shape                                 energy above the lowest (kJ/mol)
1          H8-N1-C2-C3 63°; N1 on C2 equatorial  0.0
2          H8-N1-C2-C3 -48°; N1 on C2 axial      2.0
3          H8-N1-C2-C3 -170°; N1 on C2 axial     2.1
4          H8-N1-C2-C3 -69°; N1 on C2 axial      8.4
5          H8-N1-C2-C3 -65°                      24.5